Geometry and vibrations (calculated, gas phase, Å, at the energy minimum)

**C=C[C@]1(C#Cc2[nH]ncc2C)[C@@H]2C[C@@](Cl)(S(N)(=O)=O)C[C@@H]21, C14H16ClN3O2S**

37
C=C[C@]1(C#Cc2[nH]ncc2C)[C@@H]2C[C@@](Cl)(S(N)(=O)=O)C[C@@H]21
S -3.55 -2.44 -0.51
Cl -4.65 -0.25 1.01
H -2.16 -0.38 2.09
H 3.80 -0.90 1.44
C -2.60 0.13 -0.81
H -0.56 -0.24 -1.67
H 5.55 -0.78 1.65
C 2.28 0.97 -0.13
C -3.16 -0.84 0.25
N -4.76 -2.06 -1.55
C 3.66 1.14 -0.38
C -0.31 0.64 0.36
N 4.16 2.15 -1.14
H -2.92 1.13 -0.55
H 6.91 0.85 -0.42
C -0.74 -0.81 0.49
C 4.75 -0.81 0.91
H -0.78 1.56 2.30
C 4.76 0.41 0.05
H -4.58 -2.45 -2.46
H -2.99 -0.10 -1.80
C 1.10 0.82 0.08
N 5.49 2.14 -1.24
C -1.47 2.81 0.77
H 3.63 2.87 -1.60
H 0.02 -1.57 0.47
C -1.10 -0.05 -0.75
O -4.04 -3.30 0.52
C 5.86 1.08 -0.51
C -0.89 1.70 1.23
H 4.88 -1.72 0.32
C -2.02 -1.07 1.26
O -2.43 -2.80 -1.31
H -5.67 -2.28 -1.18
H -2.06 -2.08 1.67
H -1.84 3.57 1.44
H -1.57 2.99 -0.29

Harmonic vibrations (cm^-1): 8, 21, 31, 50, 54, 71, 83, 98, 127, 138, 151, 191, 209, 222, 252, 256, 261, 295, 304, 305, 360, 377, 382, 415, 429, 454, 480, 510, 515, 525, 533, 537, 599, 603, 654, 675, 683, 694, 698, 722, 751, 814, 822, 868, 871, 906, 951, 954, 957, 968, 996, 1006, 1011, 1018, 1038, 1066, 1071, 1086, 1089, 1102, 1144, 1149, 1157, 1191, 1214, 1227, 1248, 1283, 1289, 1302, 1319, 1324, 1338, 1342, 1379, 1406, 1409, 1424, 1447, 1455, 1486, 1496, 1498, 1504, 1527, 1586, 1623, 1684, 2291, 3040, 3074, 3089, 3106, 3125, 3127, 3138, 3144, 3152, 3203, 3211, 3240, 3247, 3542, 3659, 3681
Zero-point energy: 179.9 kcal/mol
Entropy at 298.15 K (vibrations below 60 cm^-1 counted as 60): 633.5 J/(mol K)
Rotational constants (GHz): 0.618, 0.107, 0.100

**C=C[C@@]1(C#Cc2ccc(C(=O)OC(F)F)nc2)OCCS1, C14H11F2NO3S**

32
C=C[C@@]1(C#Cc2ccc(C(=O)OC(F)F)nc2)OCCS1
O 3.22 4.16 -1.81
S -2.00 -1.98 3.58
H 1.07 -3.22 1.25
H -1.37 -4.68 2.41
C 1.22 1.33 0.57
H -0.11 -0.31 -2.07
H 1.25 1.32 1.65
H -4.35 -2.50 3.52
H -3.38 -0.89 1.11
C 0.49 -4.03 1.67
C -0.82 -1.54 1.17
C 1.79 2.27 -1.54
H -4.07 -0.75 3.41
H -4.66 -2.14 1.15
H 3.97 4.40 -4.02
O -2.78 -2.87 1.24
C -1.55 -2.59 1.87
F 2.25 5.27 -4.50
C 0.48 0.37 -0.11
C 2.99 4.15 -4.42
C -0.79 -3.88 2.00
C -3.70 -1.84 1.56
C -3.73 -1.73 3.08
H 2.47 3.08 0.32
O 2.32 3.21 -3.65
C -0.22 -0.66 0.58
C 1.88 2.30 -0.15
H 0.98 -4.98 1.81
C 0.45 0.43 -1.51
F 3.09 3.63 -5.64
C 2.52 3.32 -2.31
N 1.09 1.36 -2.22

Harmonic vibrations (cm^-1): 4, 23, 30, 34, 50, 72, 78, 84, 98, 104, 150, 167, 200, 260, 265, 281, 331, 354, 388, 407, 410, 430, 464, 495, 523, 526, 539, 561, 571, 601, 641, 652, 673, 703, 715, 723, 805, 807, 882, 884, 891, 922, 956, 960, 964, 994, 1005, 1008, 1034, 1043, 1060, 1093, 1125, 1136, 1141, 1161, 1190, 1194, 1201, 1254, 1265, 1302, 1306, 1320, 1323, 1336, 1386, 1399, 1404, 1428, 1447, 1490, 1513, 1516, 1601, 1634, 1688, 1795, 2290, 3037, 3079, 3132, 3144, 3157, 3169, 3186, 3190, 3206, 3225, 3252
Zero-point energy: 143.7 kcal/mol
Entropy at 298.15 K (vibrations below 60 cm^-1 counted as 60): 614.4 J/(mol K)
Rotational constants (GHz): 0.811, 0.082, 0.081